Reaction enthalpies from bond strengths, computed (gas phase, 298.15 K, bond dissociation enthalpies in kcal/mol, ±0.5 kcal/mol)

CSC(N)C(=O)OCN + CCl → C + CSC(N)(Cl)C(=O)OCN
Broken: H-C in CSC(N)C(=O)OCN 82.5, C-Cl in CCl 83.6
Formed: H-C in C 104.7, C-Cl in CSC(N)(Cl)C(=O)OCN 66.0
ΔH = 166.1 - 170.7 = -4.6 kcal/mol

FC(F)(F)C1CCOC1 + [H][H] → FC(F)C1CCOC1 + F
Broken: C-F in FC(F)(F)C1CCOC1 127.7, H-H in [H][H] 104.1
Formed: C-H in FC(F)C1CCOC1 101.9, F-H in F 136.3
ΔH = 231.8 - 238.2 = -6.4 kcal/mol

C=CCOC(=O)O + CCl → CC=CCOC(=O)O + Cl
Broken: C-H in C=CCOC(=O)O 111.9, C-Cl in CCl 83.6
Formed: C-C in CC=CCOC(=O)O 103.0, H-Cl in Cl 103.0
ΔH = 195.5 - 206.0 = -10.5 kcal/mol

FC1CCN(F)CC1 + Cl → FC1CCN(F)CC1Cl + [H][H]
Broken: C-H in FC1CCN(F)CC1 101.7, Cl-H in Cl 103.0
Formed: C-Cl in FC1CCN(F)CC1Cl 84.6, H-H in [H][H] 104.1
ΔH = 204.7 - 188.7 = 16.0 kcal/mol

C#CCC#CCC(N)=O + Br → NC(=O)CC#CCBr + C#C
Broken: C-C in C#CCC#CCC(N)=O 111.4, Br-H in Br 87.2
Formed: C-Br in NC(=O)CC#CCBr 57.5, C-H in C#C 133.2
ΔH = 198.6 - 190.7 = 7.9 kcal/mol

C#CCC#CCC#N + CCl → CC#N + C#CCC#CCCl
Broken: C-C in C#CCC#CCC#N 105.6, C-Cl in CCl 83.6
Formed: C-C in CC#N 122.3, C-Cl in C#CCC#CCCl 70.0
ΔH = 189.2 - 192.3 = -3.1 kcal/mol